## Calculated reaction thermochemistry (gas phase, 298.15 K, machine-learned potential, ±0.8 kcal/mol)

reaction: type | reaction enthalpy (kcal/mol)
CC(=O)CC=Cc1cccc(Br)c1 + C=CC=C → CC(=O)CC1CC=CCC1c1cccc(Br)c1: Diels-Alder reaction with 1,3-butadiene | -38.7
CC(=O)CC=Cc1cccc(Br)c1 + ClCl → CC(=O)CC=Cc1cc(Cl)cc(Br)c1 + Cl: chlorination of the aromatic ring | -28.7